## Computed bonds broken and formed (gas phase, 298.15 K, bond dissociation enthalpies in kJ/mol, ±2 kJ/mol)

N#Cc1cnnnc1 + C (methane) → Cc1cnnnc1 + C#N (hydrogen cyanide); broken C-C in N#Cc1cnnnc1 530.4, C-H in C (methane) 438.0; formed C-C in Cc1cnnnc1 432.6, C-H in C#N (hydrogen cyanide) 528.3; ΔH 968.4 - 960.9 = 7.5 kJ/mol

N#Cc1csnn1 + N (ammonia) → N#CN + c1csnn1; broken C-C in N#Cc1csnn1 555.9, N-H in N (ammonia) 448.6; formed C-N in N#CN 489.3, C-H in c1csnn1 489.1; ΔH 1004.5 - 978.4 = 26.1 kJ/mol

N#Cc1nc(F)no1 + C (methane) → Cc1nc(F)no1 + C#N (hydrogen cyanide); broken C-C in N#Cc1nc(F)no1 543.2, C-H in C (methane) 438.0; formed C-C in Cc1nc(F)no1 485.8, C-H in C#N (hydrogen cyanide) 528.3; ΔH 981.2 - 1014.1 = -32.9 kJ/mol